Distorted molecules: calculated forces (hartree/bohr, ±0.00018) and positions (bohr); atoms in the order of the SMILES, hydrogens last

C=CCCCCC1CC1

Energy above the relaxed shape: 0.1584 hartree

25
forces, positions
C 0.1413 -0.0275 0.0342 -8.635 0.624 2.121
C -0.0128 -0.0515 -0.0414 -6.437 1.942 2.550
C -0.0349 0.0043 -0.0415 -3.860 0.530 2.513
C 0.0342 -0.0499 0.0611 -2.078 1.276 0.269
C 0.0383 0.0198 -0.0080 0.559 0.038 0.764
C -0.2234 0.1336 -0.0043 2.832 0.495 -1.340
C 0.0594 -0.1064 -0.1489 5.047 -0.497 -0.803
C 0.0985 -0.0065 0.1044 6.479 -1.008 -3.572
C 0.0195 -0.0197 0.0676 5.465 -3.085 -2.098
H -0.1246 0.0747 -0.0261 -10.108 1.530 1.715
H 0.0071 -0.0154 0.0025 -8.777 -1.373 2.038
H 0.0015 -0.0051 0.0084 -6.436 3.984 2.249
H 0.0410 0.0174 0.0459 -3.177 0.948 4.263
H -0.0097 0.0093 -0.0087 -4.030 -1.551 2.615
H -0.0168 -0.0096 -0.0263 -2.713 0.708 -1.510
H -0.0030 0.0609 -0.0018 -1.579 3.134 0.261
H -0.0145 0.0132 -0.0015 1.485 0.437 2.594
H -0.0081 -0.0421 -0.0036 0.401 -1.916 0.887
H 0.0116 -0.0277 -0.0241 1.692 0.042 -2.944
H 0.0240 -0.0355 0.0231 2.550 2.724 -1.837
H 0.0705 0.0290 0.0933 5.898 0.083 0.685
H -0.0222 0.0193 -0.0413 5.659 -0.354 -5.176
H -0.0488 0.0018 -0.0217 8.683 -0.845 -3.224
H 0.0072 0.0196 -0.0275 6.524 -4.406 -0.793
H -0.0354 -0.0062 -0.0141 3.936 -4.169 -2.678

Bond to hydrogen, length, relaxed length, force on H away from its neighbour:
C1–H10 1.776 2.042 0.1474
C1–H11 2.004 2.045 0.0147
C2–H12 2.064 2.051 -0.0063
C3–H13 1.925 2.067 0.0601
C3–H14 2.090 2.064 -0.0089
C4–H15 1.972 2.065 0.0319
C4–H16 1.924 2.068 0.0580
C5–H17 2.089 2.067 -0.0052
C5–H18 1.964 2.067 0.0423
C6–H19 2.019 2.068 0.0188
C6–H20 2.301 2.068 -0.0423
C7–H21 1.810 2.048 0.1192
C8–H22 1.916 2.041 0.0507
C8–H23 2.237 2.039 -0.0513
C9–H24 2.138 2.039 -0.0253
C9–H25 1.962 2.041 0.0352

C#C/C(C)=C/C

Energy above the relaxed shape: 0.0098 hartree

14
forces, positions
C -0.0004 0.0003 0.0003 -3.521 4.004 2.180
C 0.0010 0.0033 -0.0006 -2.082 2.469 1.292
C -0.0208 -0.0299 0.0126 -0.313 0.731 0.200
C -0.0008 -0.0048 0.0007 1.889 1.932 -1.138
C 0.1000 0.0474 -0.0611 -0.865 -1.808 0.521
C -0.0190 0.0016 0.0113 0.866 -3.863 -0.560
H 0.0000 -0.0001 0.0000 -4.806 5.323 2.974
H -0.0005 -0.0004 0.0002 2.927 3.145 0.164
H 0.0003 0.0000 -0.0002 3.183 0.541 -1.908
H -0.0005 -0.0003 0.0002 1.215 3.126 -2.674
H -0.0593 -0.0191 0.0362 -2.414 -2.321 1.464
H 0.0011 -0.0014 -0.0007 1.495 -5.077 0.981
H -0.0027 0.0045 0.0016 2.525 -3.200 -1.568
H 0.0015 -0.0011 -0.0003 -0.234 -5.047 -1.843

Bond to hydrogen, length, relaxed length, force on H away from its neighbour:
C1–H7 2.005 2.005 -0.0001
C4–H8 2.060 2.060 -0.0004
C4–H9 2.050 2.050 0.0003
C4–H10 2.059 2.059 -0.0002
C5–H11 1.885 2.049 0.0721
C6–H12 2.060 2.060 0.0006
C6–H13 2.051 2.051 -0.0015
C6–H14 2.063 2.063 0.0000